**Enthalpies of isomers of C13H15N5O4S (computed, isolated molecules, 298.15 K, ±1.4 kJ/mol)**

{"isomer": "CCOc1cc(/C(CC)=N/c2nnsn2)cc(CO)c1[N+](=O)[O-]", "relative_enthalpy_kj_per_mol": 0}
{"isomer": "CCOc1cc(/C(CC)=N\\c2nnsn2)cc(CO)c1[N+](=O)[O-]", "relative_enthalpy_kj_per_mol": 4}